# Bond strengths of COC(=O)CN=CCCN, calculated (gas phase, 298.15 K, ±0.02 eV)

bond: radicals formed; bond dissociation enthalpy (eV)
C-O: [CH3] + NCCC=NCC([O])=O; 3.847
C-O: C[O] + NCCC=NC[C]=O; 4.363
C-C: CO[C]=O + [CH2]N=CCCN; 3.500
C-N: [CH2]C(=O)OC + [N]=CCCN; 3.036
C-C: [CH]=NCC(=O)OC + [CH2]CN; 4.042
C-C: [CH2]C=NCC(=O)OC + [CH2]N; 3.190
C-N: [CH2]CC=NCC(=O)OC + [NH2]; 3.801
C-H: [CH2]OC(=O)CN=CCCN + [H]; 4.313
C-H: COC(=O)[CH]N=CCCN + [H]; 3.703
C-H: COC(=O)CN=[C]CCN + [H]; 4.205
C-H: COC(=O)CN=C[CH]CN + [H]; 3.919
C-H: COC(=O)CN=CC[CH]N + [H]; 3.991
N-H: COC(=O)CN=CCC[NH] + [H]; 4.380